Geometry (calculated, gas phase, Å, at the energy minimum)

17
C6H7NOS2
H -3.1041 -0.7999 1.9592
C 1.6450 0.2118 -1.1770
S -3.2866 2.2432 1.8480
H 2.7873 -1.5427 -1.7762
H 3.7302 -0.0922 -1.3825
C -1.2580 -1.0472 0.7609
C -2.1742 1.0166 1.2747
H -2.5573 2.6716 2.8870
C -2.2980 -0.3374 1.4116
H 0.9456 -1.6140 -0.5618
C -0.3674 -0.2080 0.1440
S -0.7938 1.4512 0.3284
N 0.7667 -0.6259 -0.5481
H 2.8311 -0.1631 -2.8914
O 1.4827 1.4168 -1.1825
H -1.1656 -2.1231 0.7507
C 2.8163 -0.4577 -1.8451
SMILES: CC(=O)Nc1ccc(S)s1

16
C6H7NOS
H -3.4165 -0.1599 1.2957
C 1.8695 -0.3351 0.3337
H 3.0384 2.1470 -1.5984
C 2.4647 1.4234 -1.0450
H -3.7245 -0.8917 -0.2748
C -1.8070 -0.0120 -0.0800
C 2.9239 0.4270 -0.2359
H -0.5271 -1.2251 0.9586
S 0.7496 1.4595 -1.1343
N -0.5776 -0.4452 0.3279
O -1.9351 0.9256 -0.8440
C 0.6390 0.1124 -0.0656
H -2.6984 -1.7318 0.9077
H 2.0088 -1.1718 1.0021
C -2.9770 -0.7617 0.5019
H 3.9694 0.2393 -0.0495
SMILES: CC(=O)Nc1cccs1 (2-acetamidothiophene)

27
C12H9NO4S
C -0.1766 -1.6324 1.0371
O -0.4268 2.7924 2.9523
H 1.0913 1.3575 -1.3632
H -1.6344 1.9244 5.7200
O 1.3143 0.2661 -5.9753
C -0.3807 -1.2493 2.3848
C 0.1841 -0.5927 -1.2588
C -0.5737 2.0458 3.8790
O -0.5805 0.6912 3.7494
H 0.1072 2.1030 5.8839
C 0.9787 0.4577 -3.2948
H -0.8702 3.5023 5.3840
H -0.5065 -1.9245 3.2158
H -0.1088 -2.6605 0.7159
H 1.4333 1.2842 -3.8174
O 0.4746 -1.7299 -6.0409
H -0.2843 -2.6203 -3.9605
N 0.8109 -0.7150 -5.4472
C 0.0096 -1.7640 -3.3746
C -0.7607 2.4267 5.3124
C 0.5953 -0.6726 -3.9989
C -0.3930 0.1072 2.5245
C -0.0367 -0.5666 0.1867
C 0.7745 0.4887 -1.9240
S -0.1591 0.9391 1.0305
H -0.6828 -2.5447 -1.5139
C -0.1990 -1.7139 -2.0067
SMILES: CC(=O)Oc1ccc(-c2ccc([N+](=O)[O-])cc2)s1

24
C11H9NO2S
C -0.9655 -0.7262 -1.1671
C 1.2559 1.1589 1.4213
H -3.8906 -3.2049 -3.4570
S -1.0723 0.4608 0.0747
C -2.3405 -2.1948 -2.4300
H 3.0074 -0.0873 1.6421
H 2.2596 -0.8088 -0.4170
C 3.0684 1.6228 2.9272
H 0.8549 3.9591 3.2816
C 1.3107 3.0576 2.8929
O -2.1412 -0.9816 -1.8227
O -1.5299 -3.0730 -2.4511
H -4.4539 -1.9530 -2.3170
C 0.2982 -1.2084 -1.3381
C 1.2035 -0.5872 -0.4352
N 2.5006 2.7348 3.4044
H -3.7406 -1.4762 -3.8507
C 0.6582 2.3191 1.9150
C 2.4975 0.8112 1.9584
C 0.6233 0.3374 0.3915
H 0.5642 -1.9625 -2.0562
H 4.0299 1.3622 3.3501
H -0.2976 2.6571 1.5376
C -3.7002 -2.2170 -3.0546
SMILES: CC(=O)Oc1ccc(-c2ccncc2)s1

19
C6H7BO4S
H 2.3166 -1.8899 1.0325
C 0.4429 0.3779 -0.5088
C 1.5046 -1.2592 0.7040
O -1.8479 1.7492 -1.0530
S -0.8208 -0.2130 0.4988
H -1.6315 3.5544 -2.8687
C 0.2412 -1.3557 1.2358
H -0.3910 2.5488 -3.6571
H 0.2849 -3.7794 3.5084
C -0.8446 2.0085 -1.6559
H 2.5284 -0.0284 -0.8405
O 0.6701 -3.2243 2.8275
O 0.3405 1.3768 -1.4421
H -2.0928 -1.6948 2.4969
O -1.4987 -2.3492 2.8644
C -0.6900 3.0362 -2.7314
B -0.2343 -2.3294 2.3432
C 1.6288 -0.2677 -0.2961
H 0.0935 3.7394 -2.4582
SMILES: CC(=O)Oc1ccc(B(O)O)s1

16
C7H5NO2S
S -1.4392 -1.1241 0.9231
C -0.6121 -3.1536 2.5605
C 0.1418 1.6400 -1.3300
C 1.0274 -1.6965 1.3660
H -0.0005 3.2744 -2.6631
H 1.9095 -2.1817 1.7526
O 1.3336 1.5711 -1.2808
O -0.7019 0.8016 -0.6442
C -0.6690 2.6184 -2.1185
C -0.2404 -2.0931 1.6968
H -1.2993 3.1962 -1.4461
H -1.3199 2.0847 -2.8073
C 1.0557 -0.5940 0.4734
C -0.2123 -0.1903 0.1572
N -0.9217 -4.0185 3.2677
H 1.9481 -0.1346 0.0926
SMILES: CC(=O)Oc1ccc(C#N)s1